# Tautomers (computed, isolated molecules, 298.15 K, ±1.4 to 3 kJ/mol)

tautomer A: tautomer B | ΔH (A to B) (kJ/mol) | ΔG (A to B) (kJ/mol) | B at equilibrium (%)
- C#CCN=C(O)NCSC: C#CCNC(=O)NCSC | -61.3 | -64.0 | >99
- C#CCNC(O)=NCSC: C#CCNC(=O)NCSC | -57.1 | -59.1 | >99
- CC(O)=C(C)CCO: CC(=O)C(C)CCO | -45.8 | -45.4 | >99
- C=C(O)C(C)CCO: CC(=O)C(C)CCO | -51.4 | -54.9 | >99
- N#CC=C(O)C=CCF: N#CCC(=O)C=CCF | -8.4 | -10.5 | 99
- C=C(O)SCc1ccc(C)cc1: CC(=O)SCc1ccc(C)cc1 | -85.9 | -88.4 | >99
- Fc1cc(Cl)[nH]n1: Fc1cc(Cl)n[nH]1 | 9.4 | 9.3 | 2
- CC(N=O)c1ccc(C(F)(F)F)cc1: CC(=NO)c1ccc(C(F)(F)F)cc1 | -79.4 | -77.8 | >99
- SC1=NN=C(Br)C1: Sc1cc(Br)[nH]n1 | -64.5 | -65.3 | >99
- S=C1CC(Br)=NN1: Sc1cc(Br)[nH]n1 | -28.7 | -30.3 | >99
- S=c1cc(Br)[nH][nH]1: Sc1cc(Br)[nH]n1 | -49.7 | -52.7 | >99
- Sc1cc(Br)n[nH]1: Sc1cc(Br)[nH]n1 | 3.8 | 3.2 | 21
- Nc1ccc(C=C(O)SCc2ccco2)cc1: Nc1ccc(CC(=O)SCc2ccco2)cc1 | -65.4 | -64.7 | >99